Calculated positions (Å), a relaxed molecule. Atoms in the order of the SMILES, hydrogens last

F/C=C/C=C\c1ccc(Cl)cc1:

Positions:
F1 1.131 -3.891 1.991
C2 -0.038 -3.318 1.677
C3 -0.093 -2.175 0.996
C4 -1.366 -1.585 0.632
C5 -1.556 -0.402 0.020
C6 -0.529 0.587 -0.338
C7 -0.635 1.274 -1.552
C8 0.310 2.217 -1.932
C9 1.372 2.490 -1.081
Cl10 2.555 3.665 -1.546
C11 1.490 1.846 0.142
C12 0.539 0.902 0.507
H13 -0.888 -3.881 2.036
H14 0.833 -1.709 0.689
H15 -2.245 -2.184 0.840
H16 -2.569 -0.148 -0.269
H17 -1.464 1.060 -2.211
H18 0.229 2.736 -2.876
H19 2.310 2.090 0.802
H20 0.614 0.427 1.475

Double bonds: C2=C3, C4=C5
Aromatic bonds: C6:C7, C6:C12, C7:C8, C8:C9, C9:C11, C11:C12

Angles: F1–C2–C3 122°, C2–C3–C4 121°, C3–C4–C5 127°, C4–C5–C6 127°, C5–C6–C7 119°, C5–C6–C12 123°, C7–C6–C12 118°, C6–C7–C8 121°, C7–C8–C9 119°, C8–C9–Cl10 119°, C8–C9–C11 121°, Cl10–C9–C11 120°, C9–C11–C12 119°, C6–C12–C11 121°